Calculated geometry (isolated molecules, Å, at the energy minimum)

**CC(=O)N[C@@H](COC(C)=O)N=O, C6H10N2O4**

Rotational constants (GHz): 1.166, 0.777, 0.527

22
C6H10N2O4
H 1.279 3.300 0.166
C -0.637 -0.860 -1.065
C 0.243 3.041 0.368
O -1.379 2.106 -1.147
C -0.043 -0.971 1.291
C 0.620 -1.794 2.364
N 0.066 -1.460 0.022
O -0.619 0.074 1.535
H -1.533 -0.350 -0.704
H 0.407 -2.395 -0.125
H 1.031 -2.730 1.993
H -0.381 3.927 0.394
H -0.393 0.553 -2.675
H 1.420 -1.203 2.806
O -0.737 -2.986 -1.854
H 0.193 2.530 1.328
O 0.662 1.175 -0.999
C -0.278 2.096 -0.665
N -1.105 -1.857 -2.069
H -0.111 -1.999 3.141
H 1.096 -0.340 -2.245
C 0.200 0.143 -1.861

**FC(F)(F)[C@@H]1CCCC[C@H]1Cc1ccccc1, C14H17F3**

Rotational constants (GHz): 0.785, 0.275, 0.231

34
C14H17F3
H -2.349 -2.383 2.681
F -0.702 1.922 3.831
F -0.106 2.889 2.016
C 2.958 -0.234 -2.575
C 0.992 0.772 -1.579
C -1.282 -0.517 2.754
H -1.827 1.153 1.510
H -0.620 1.838 -0.669
C 2.338 -0.243 -3.820
H 3.964 -0.616 -2.468
C -1.377 -2.051 0.776
C -0.994 -0.886 -0.125
C -0.143 0.159 0.599
H 0.560 0.263 -4.911
H 0.920 1.992 0.154
C 1.048 0.260 -3.947
H -3.062 -1.107 1.710
C 0.271 1.286 -0.362
H -0.469 -2.581 1.081
C -0.909 0.655 1.839
H -0.622 1.151 -2.937
C -0.146 1.698 2.632
H -1.990 -2.765 0.225
H -1.902 -0.400 -0.501
F 1.124 1.329 2.858
C 2.290 0.272 -1.466
H -0.363 -0.979 3.126
H 2.782 0.283 -0.502
C 0.383 0.762 -2.833
C -2.111 -1.556 2.011
H 2.857 -0.633 -4.684
H -0.450 -1.248 -0.997
H 0.767 -0.337 0.953
H -1.829 -0.147 3.619

**CN(CCF)C(=O)CN, C5H11FN2O**

Rotational constants (GHz): 2.915, 0.926, 0.825

20
C5H11FN2O
C -0.236 1.698 0.443
H 2.773 -1.870 0.556
F -1.068 1.215 -2.487
H -1.175 2.231 0.576
C 1.634 -0.341 1.211
H -2.049 -1.028 -0.282
H 2.005 -2.189 1.922
N -0.530 0.295 0.205
C -1.705 -0.039 -0.580
C 0.359 -0.705 0.451
H -0.612 -0.737 -2.295
H 1.360 0.103 2.170
H 0.297 2.152 -0.393
H 0.348 1.817 1.349
H -2.324 -0.352 -2.618
C -1.433 -0.061 -2.063
H 2.170 0.432 0.658
O 0.148 -1.855 0.093
N 2.520 -1.460 1.446
H -2.483 0.691 -0.359

**CN(CO)[N+](=O)[O-], C2H6N2O3**

Rotational constants (GHz): 3.911, 2.641, 1.818

13
C2H6N2O3
N -0.227 -0.375 0.254
O -1.700 0.859 1.365
H 1.740 -0.679 0.802
C -1.215 -0.447 -0.815
H 1.286 -1.186 -0.840
C 1.184 -0.409 -0.089
O 0.399 0.948 1.926
H 1.772 1.408 0.065
H -0.855 -1.185 -1.524
O 1.653 0.782 -0.656
H -1.338 0.513 -1.316
N -0.532 0.541 1.239
H -2.168 -0.768 -0.412